Distorted molecules, calculated positions (Å), relaxed positions (Å), forces (eV/Å, ±0.009) and work on the way back, half of force times distance (eV). Atoms in the order of the SMILES, hydrogens last

**N/N=C/C(=O)O**

Positions:
N1 -0.065 0.213 1.951
N2 -0.362 0.063 0.677
C3 0.467 0.115 -0.257
C4 0.097 -0.257 -1.665
O5 0.760 -0.190 -2.473
O6 -1.299 -0.020 -1.901
H7 -0.668 0.076 2.616
H8 0.938 0.056 2.191
H9 1.438 0.186 0.003
H10 -1.605 -0.160 -1.045

Relaxed positions:
N1 -0.027 0.313 1.941
N2 -0.389 0.115 0.649
C3 0.524 0.022 -0.241
C4 0.107 -0.121 -1.658
O5 0.901 -0.235 -2.551
O6 -1.217 -0.117 -1.866
H7 -0.745 0.002 2.571
H8 0.898 -0.015 2.189
H9 1.591 0.043 -0.034
H10 -1.641 -0.010 -1.001

Forces:
N1 6.988 1.132 -3.821
N2 -3.667 -0.434 0.701
C3 -1.263 -1.761 -0.313
C4 -13.785 3.174 13.984
O5 13.722 -0.469 -15.767
O6 1.904 -1.206 -1.118
H7 -4.424 -1.106 3.786
H8 -1.272 0.366 -0.028
H9 3.693 0.402 0.176
H10 -1.895 -0.098 2.401

Work:
N1 0.208
N2 0.028
C3 0.043
C4 0.196
O5 1.593
O6 0.117
H7 0.126
H8 0.012
H9 0.251
H10 0.080

Sum of the work: 2.655 eV. Energy above the relaxed shape: 2.610 eV

**N#CC/C=C/C=C/C=C\O**

Positions:
N1 -3.549 0.897 1.834
C2 -3.453 1.550 0.645
C3 -3.017 1.902 -0.478
C4 -1.463 1.337 -0.866
C5 -0.890 0.580 -0.186
C6 0.276 -0.027 -0.695
C7 1.096 -0.652 0.033
C8 2.356 -1.338 -0.408
C9 3.219 -2.276 0.568
O10 3.075 -2.677 1.542
H11 -3.090 3.048 -0.563
H12 -3.654 1.631 -1.438
H13 -1.078 1.745 -2.060
H14 -1.099 0.106 0.842
H15 1.068 0.416 -1.625
H16 0.798 -1.075 1.225
H17 2.951 -0.860 -1.206
H18 4.207 -2.306 0.198
H19 2.143 -2.136 2.038

Relaxed positions:
N1 -3.723 1.031 1.783
C2 -3.390 1.418 0.747
C3 -2.941 1.891 -0.561
C4 -1.584 1.369 -0.946
C5 -0.831 0.553 -0.197
C6 0.473 0.076 -0.599
C7 1.223 -0.746 0.162
C8 2.528 -1.234 -0.218
C9 3.295 -2.059 0.515
O10 3.003 -2.582 1.730
H11 -2.935 2.983 -0.544
H12 -3.686 1.598 -1.303
H13 -1.221 1.703 -1.911
H14 -1.203 0.224 0.768
H15 0.855 0.404 -1.560
H16 0.804 -1.052 1.118
H17 2.929 -0.918 -1.170
H18 4.263 -2.390 0.171
H19 2.142 -2.270 2.018

Forces:
N1 0.560 5.648 -9.789
C2 -3.798 -9.388 18.976
C3 4.139 4.286 -12.057
C4 -9.733 11.867 -10.463
C5 6.409 -9.653 8.500
C6 2.309 3.686 -4.467
C7 4.870 -6.937 5.623
C8 1.705 -1.430 3.703
C9 1.347 14.437 -27.602
O10 -8.445 -7.654 26.389
H11 0.624 -1.272 0.065
H12 0.937 0.034 1.980
H13 -1.286 -1.386 3.932
H14 -0.547 1.273 -1.531
H15 -3.337 -1.062 1.804
H16 0.342 1.229 -2.941
H17 -0.311 -0.668 0.433
H18 1.297 -0.643 -1.136
H19 2.917 -2.366 -1.418

Work:
N1 0.579
C2 1.468
C3 0.634
C4 1.197
C5 0.273
C6 0.203
C7 0.998
C8 0.424
C9 2.349
O10 2.421
H11 0.090
H12 0.118
H13 0.414
H14 0.160
H15 0.420
H16 0.173
H17 0.031
H18 0.079
H19 0.171

Sum of the work: 12.202 eV. Energy above the relaxed shape: 11.884 eV

**COC(=O)C[C@@H](Br)[S@](C)=O**

Positions:
C1 3.287 1.862 0.945
O2 2.082 1.582 0.137
C3 1.307 0.616 0.390
O4 1.658 -0.190 1.021
C5 0.080 0.645 -0.594
C6 -0.713 -0.410 0.002
Br7 -1.817 0.274 1.658
S8 -2.178 -0.521 -1.278
C9 -2.946 -2.087 -0.504
O10 -1.521 -1.039 -2.319
H11 3.648 2.744 0.691
H12 3.960 0.754 0.598
H13 3.084 1.706 1.961
H14 -0.600 1.600 -0.740
H15 0.519 0.317 -1.665
H16 -0.341 -1.179 0.192
H17 -3.854 -2.111 -1.339
H18 -2.190 -2.692 -0.460
H19 -3.384 -1.943 0.345

Relaxed positions:
C1 3.270 1.789 0.939
O2 2.032 1.754 0.217
C3 1.349 0.613 0.346
O4 1.709 -0.317 1.021
C5 0.097 0.632 -0.495
C6 -0.933 -0.337 0.035
Br7 -1.750 0.322 1.664
S8 -2.240 -0.559 -1.219
C9 -2.971 -2.027 -0.490
O10 -1.524 -1.012 -2.435
H11 3.702 2.759 0.727
H12 3.925 0.991 0.599
H13 3.086 1.671 2.003
H14 -0.297 1.643 -0.563
H15 0.373 0.309 -1.503
H16 -0.485 -1.301 0.267
H17 -3.782 -2.321 -1.151
H18 -2.208 -2.803 -0.464
H19 -3.351 -1.802 0.502

Forces:
C1 -0.933 -9.228 -1.907
O2 2.319 6.799 -1.072
C3 -3.910 9.155 -9.051
O4 2.815 -12.631 9.583
C5 1.206 0.981 -0.718
C6 -10.435 12.027 -3.335
Br7 1.261 -0.511 -1.058
S8 -3.918 1.979 11.012
C9 -4.153 4.909 -7.199
O10 5.179 -3.959 -10.088
H11 1.671 3.650 -1.398
H12 -1.113 3.841 1.235
H13 -0.359 0.083 1.372
H14 2.004 -1.606 0.502
H15 -1.093 0.606 2.371
H16 5.555 -12.002 3.150
H17 2.562 -1.131 1.975
H18 3.814 -3.996 -0.504
H19 -2.468 1.033 5.133

Work:
C1 0.350
O2 0.484
C3 0.103
O4 0.874
C5 -0.032
C6 1.532
Br7 0.027
S8 0.409
C9 0.149
O10 0.524
H11 0.047
H12 0.475
H13 0.027
H14 0.314
H15 0.269
H16 0.450
H17 0.397
H18 0.188
H19 0.435

Sum of the work: 7.023 eV. Energy above the relaxed shape: 6.681 eV